Calculated effects of one substituent (gas phase, 298.15 K, ±0.03 eV)

Addition of hydrogen cyanide to the carbonyl group with C#N:

substituent: molecule, product, reaction enthalpy (eV)
- aminomethyl: NCCC(=O)C(O)O, N#CC(O)(CCN)C(O)O, -0.649
- acetoxy: CC(=O)OCC(=O)C(O)O, CC(=O)OCC(O)(C#N)C(O)O, -0.641
- trifluoromethoxy: O=C(COC(F)(F)F)C(O)O, N#CC(O)(COC(F)(F)F)C(O)O, -0.623
- chloro: O=C(CCl)C(O)O, N#CC(O)(CCl)C(O)O, -0.613
- propynyl: CC#CCC(=O)C(O)O, CC#CCC(O)(C#N)C(O)O, -0.611
- 4-pyridyl: O=C(Cc1ccncc1)C(O)O, N#CC(O)(Cc1ccncc1)C(O)O, -0.602
- H: CC(=O)C(O)O, CC(O)(C#N)C(O)O, -0.569

Bond dissociation enthalpy:

substituent: molecule | product | bond dissociation enthalpy (eV)
- dimethylamino: CN(C)c1ccc(C2CC2)nc1 | CN(C)c1[c]nc(C2CC2)cc1 + [H] | 4.446
- carbamoyl: NC(=O)c1ccc(C2CC2)nc1 | NC(=O)c1[c]nc(C2CC2)cc1 + [H] | 4.522
- phenyl: c1ccc(-c2ccc(C3CC3)nc2)cc1 | [c]1nc(C2CC2)ccc1-c1ccccc1 + [H] | 4.533
- methoxy: COc1ccc(C2CC2)nc1 | COc1[c]nc(C2CC2)cc1 + [H] | 4.574
- acetyl: CC(=O)c1ccc(C2CC2)nc1 | CC(=O)c1[c]nc(C2CC2)cc1 + [H] | 4.589
- hydroxy: Oc1ccc(C2CC2)nc1 | Oc1[c]nc(C2CC2)cc1 + [H] | 4.596
- acetamido: CC(=O)Nc1ccc(C2CC2)nc1 | CC(=O)Nc1[c]nc(C2CC2)cc1 + [H] | 4.603
- amino: Nc1ccc(C2CC2)nc1 | Nc1[c]nc(C2CC2)cc1 + [H] | 4.608
- mercapto: Sc1ccc(C2CC2)nc1 | Sc1[c]nc(C2CC2)cc1 + [H] | 4.618
- methyl: Cc1ccc(C2CC2)nc1 | Cc1[c]nc(C2CC2)cc1 + [H] | 4.618
- ethyl: CCc1ccc(C2CC2)nc1 | CCc1[c]nc(C2CC2)cc1 + [H] | 4.618
- benzyl: c1ccc(Cc2ccc(C3CC3)nc2)cc1 | [c]1nc(C2CC2)ccc1Cc1ccccc1 + [H] | 4.626
- hydroxymethyl: OCc1ccc(C2CC2)nc1 | OCc1[c]nc(C2CC2)cc1 + [H] | 4.632
- vinyl: C=Cc1ccc(C2CC2)nc1 | C=Cc1[c]nc(C2CC2)cc1 + [H] | 4.633
- H: 2-cyclopropylpyridine, c1ccc(C2CC2)nc1 | [c]1cccc(C2CC2)n1 + [H] | 4.642
- carboxy: O=C(O)c1ccc(C2CC2)nc1 | O=C(O)c1[c]nc(C2CC2)cc1 + [H] | 4.679
- methylsulfonyl: CS(=O)(=O)c1ccc(C2CC2)nc1 | CS(=O)(=O)c1[c]nc(C2CC2)cc1 + [H] | 4.684
- bromo: Brc1ccc(C2CC2)nc1 | Brc1[c]nc(C2CC2)cc1 + [H] | 4.688
- chloro: Clc1ccc(C2CC2)nc1 | Clc1[c]nc(C2CC2)cc1 + [H] | 4.696
- methoxycarbonyl: COC(=O)c1ccc(C2CC2)nc1 | COC(=O)c1[c]nc(C2CC2)cc1 + [H] | 4.712

substituent: molecule, product, bond dissociation enthalpy (eV)
- methoxycarbonyl: COC(=O)c1ccc2ccc(N(C)C)cc2n1, COC(=O)c1ccc2c[c]c(N(C)C)cc2n1 + [H], 4.810
- H: CN(C)c1ccc2cccnc2c1, CN(C)c1[c]cc2cccnc2c1 + [H], 4.811
- ethynyl: C#Cc1ccc2ccc(N(C)C)cc2n1, C#Cc1ccc2c[c]c(N(C)C)cc2n1 + [H], 4.813
- formyl: CN(C)c1ccc2ccc(C=O)nc2c1, CN(C)c1[c]cc2ccc(C=O)nc2c1 + [H], 4.813
- ethyl: CCc1ccc2ccc(N(C)C)cc2n1, CCc1ccc2c[c]c(N(C)C)cc2n1 + [H], 4.814
- carbamoyl: CN(C)c1ccc2ccc(C(N)=O)nc2c1, CN(C)c1[c]cc2ccc(C(N)=O)nc2c1 + [H], 4.814
- trifluoromethyl: CN(C)c1ccc2ccc(C(F)(F)F)nc2c1, CN(C)c1[c]cc2ccc(C(F)(F)F)nc2c1 + [H], 4.815
- cyano: CN(C)c1ccc2ccc(C#N)nc2c1, CN(C)c1[c]cc2ccc(C#N)nc2c1 + [H], 4.818
- methylsulfonyl: CN(C)c1ccc2ccc(S(C)(=O)=O)nc2c1, CN(C)c1[c]cc2ccc(S(C)(=O)=O)nc2c1 + [H], 4.819
- methyl: Cc1ccc2ccc(N(C)C)cc2n1, Cc1ccc2c[c]c(N(C)C)cc2n1 + [H], 4.819
- vinyl: C=Cc1ccc2ccc(N(C)C)cc2n1, C=Cc1ccc2c[c]c(N(C)C)cc2n1 + [H], 4.819
- acetoxy: CC(=O)Oc1ccc2ccc(N(C)C)cc2n1, CC(=O)Oc1ccc2c[c]c(N(C)C)cc2n1 + [H], 4.820
- hydroxymethyl: CN(C)c1ccc2ccc(CO)nc2c1, CN(C)c1[c]cc2ccc(CO)nc2c1 + [H], 4.820
- carboxy: CN(C)c1ccc2ccc(C(=O)O)nc2c1, CN(C)c1[c]cc2ccc(C(=O)O)nc2c1 + [H], 4.821
- chloro: CN(C)c1ccc2ccc(Cl)nc2c1, CN(C)c1[c]cc2ccc(Cl)nc2c1 + [H], 4.821
- bromo: CN(C)c1ccc2ccc(Br)nc2c1, CN(C)c1[c]cc2ccc(Br)nc2c1 + [H], 4.821
- fluoro: CN(C)c1ccc2ccc(F)nc2c1, CN(C)c1[c]cc2ccc(F)nc2c1 + [H], 4.825
- amino: CN(C)c1ccc2ccc(N)nc2c1, CN(C)c1[c]cc2ccc(N)nc2c1 + [H], 4.825
- hydroxy: CN(C)c1ccc2ccc(O)nc2c1, CN(C)c1[c]cc2ccc(O)nc2c1 + [H], 4.827
- dimethylamino: CN(C)c1ccc2ccc(N(C)C)nc2c1, CN(C)c1[c]cc2ccc(N(C)C)nc2c1 + [H], 4.828